Calculated positions (bohr) and forces (hartree/bohr, ±0.00018), a distorted molecule. Atoms in the order of the SMILES, hydrogens last

## N#CCC(=O)CC(F)(F)F

Energy above the relaxed shape: 0.0993 hartree

14
positions, forces
N 2.679 5.013 0.182 0.0001 -0.0004 -0.0001
C 2.846 2.874 -0.230 -0.0001 0.0005 0.0003
C 2.979 0.152 -0.647 0.0003 0.0004 -0.0017
C 1.205 -1.322 1.092 0.0258 -0.0009 0.0313
O 1.935 -3.211 2.130 0.0010 -0.0021 -0.0042
C -1.474 -0.362 1.454 0.0583 -0.0040 0.0269
C -2.326 -0.765 -1.052 -0.2045 0.0494 0.0027
F -3.039 -2.927 -1.827 0.0434 -0.0326 -0.0178
F -2.170 0.937 -2.760 0.0499 -0.0013 -0.0244
F -5.432 0.080 -0.476 0.0325 -0.0052 0.0092
H 2.458 -0.243 -2.603 0.0021 0.0004 -0.0015
H 4.889 -0.531 -0.325 -0.0003 -0.0008 -0.0004
H -1.467 1.619 2.015 -0.0034 -0.0007 -0.0095
H -2.367 -1.501 2.910 -0.0051 -0.0028 -0.0106

Bond to hydrogen, length, relaxed length, force on H away from its neighbour:
C3–H11 2.062 2.062 0.0008
C3–H12 2.054 2.054 -0.0001
C6–H13 2.059 2.059 -0.0033
C6–H14 2.053 2.053 -0.0037